**Calculated torsional profiles (gas phase, the rest relaxed at each angle, atoms numbered as in the SMILES, hydrogens last, ±0.4 kJ/mol)**

CS(=O)(=O)c1cc(-c2ccco2)n[nH]1:

C6-C7-C8-C9 angle (degrees): energy (kJ/mol)
-150: 2.8
-120: 10.9
-90: 17.7
-60: 14.2
-30: 8.4
0: 6.6
30: 8.4
60: 14.2
90: 17.7
120: 10.9
150: 2.8
180: 0.0

CC(=O)NC1C=CCC=C1:

C2-N4-C5-C6 angle (degrees): energy (kJ/mol)
-150: 0.1
-120: 0.2
-90: 0.0
-60: 3.3
-30: 18.7
0: 29.6
30: 18.7
60: 3.3
90: 0.0
120: 0.2
150: 0.1
180: 5.1

COC(=O)[C@@H]1CS1:

C1-O2-C3-O4 angle (degrees): energy (kJ/mol)
-150: 40.5
-120: 54.5
-90: 56.9
-60: 40.8
-30: 13.6
0: 0.0
30: 11.5
60: 37.0
90: 52.9
120: 46.6
150: 34.9
180: 31.0